Enthalpies of isomers, computed (gas phase, 298.15 K):

C13H24O (±1 kJ/mol)

isomer	enthalpy above the lowest of these (kJ/mol)
CCO[C@@H]1CC[C@@H]2CCCCC[C@@H]2C1	10.7
CCO[C@@H]1CC[C@H]2CCCCC[C@H]2C1	4.8
CCO[C@@H]1CC[C@H]2CCCCC[C@@H]2C1	1.5
CCO[C@@H]1CC[C@@H]2CCCCC[C@H]2C1	0.0

C8H15FN2SSi (±1 kJ/mol)

isomer	enthalpy above the lowest of these (kJ/mol)
C[Si](C)(C)[C@@]1(S)[C@H](C#N)C[C@@]1(N)F	11.5
C[Si](C)(C)[C@@]1(S)[C@H](C#N)C[C@]1(N)F	11.3
C[Si](C)(C)[C@@]1(S)[C@@H](C#N)C[C@]1(N)F	8.0
C[Si](C)(C)[C@@]1(S)[C@@H](C#N)C[C@@]1(N)F	0.0

C4H11NOSi (±0.7 kJ/mol)

isomer	enthalpy above the lowest of these (kJ/mol)
CO/C(C)=N\C[SiH3]	16.3
CO/C(C)=N/C[SiH3]	0.0

C13H16O (±3 kJ/mol)

isomer	enthalpy above the lowest of these (kJ/mol)
CO[C@@H]1C[C@@H]1/C=C/Cc1ccccc1	125.9
C=C(C)[C@@H](C=O)CCc1ccccc1	0.0

C15H18F2N6O (±4 kJ/mol)

isomer	enthalpy above the lowest of these (kJ/mol)
NNc1nc2c(c(CO[C@@]3(C(F)F)CCCc4[nH]cnc43)n1)CC2	36.2
FC(F)[C@@H]1CCC[C@@H]2CN(/C=N/c3cn[nH]n3)c3ocnc3[C@@H]2C1	0.0

C11H11NO (±1 kJ/mol)

isomer	enthalpy above the lowest of these (kJ/mol)
CC(=O)/C=C\C=N/c1ccccc1	23.9
CC(=O)/C=C/C=N\c1ccccc1	12.3
CC(=O)/C=C\C=N\c1ccccc1	9.2
CC(=O)/C=C/C=N/c1ccccc1	0.0

C9H14O2 (±0.9 kJ/mol)

isomer	enthalpy above the lowest of these (kJ/mol)
O=C1CC[C@@H](O)C[C@H]1C1CC1	2.6
O=C1CC[C@@H](O)C[C@@H]1C1CC1	0.0

C17H32N2O (±1.3 kJ/mol)

isomer	enthalpy above the lowest of these (kJ/mol)
C[C@@H](C1CCNCC1)[C@H]1COCN[C@@H]2CCCCC[C@@H]12	24.0
C[C@@H](C1CCNCC1)[C@@H]1COCN[C@@H]2CCCCC[C@H]12	15.4
C[C@@H](C1CCNCC1)[C@@H]1COCN[C@@H]2CCCCC[C@@H]12	11.0
C[C@@H](C1CCNCC1)[C@@H]1COCN[C@H]2CCCCC[C@@H]12	0.0